**Conformers of NCn1ccc(C(=O)[C@H]2Cc3nscc3N2CCO)c1, calculated (isolated molecules, atoms numbered as in the SMILES, hydrogens last, from a machine-learned potential, ±0.004 eV)**

| conformer | shape | ΔE (eV) |
| --- | --- | --- |
| 1 | H21-N1-C2-N3 61°; N1-C2-N3-C4 -81°; C5-C6-C7-O8 -170°; C6-C7-C9-C10 -72°; C15-N16-C17-C18 85° | 0.000 |
| 2 | H21-N1-C2-N3 61°; N1-C2-N3-C4 -82°; C5-C6-C7-O8 3°; C6-C7-C9-C10 80°; C15-N16-C17-C18 163°; hydrogen bond O19-H···O8 1.99 Å | 0.013 |
| 3 | H21-N1-C2-N3 59°; N1-C2-N3-C4 -89°; C5-C6-C7-O8 -9°; C6-C7-C9-C10 -58°; C15-N16-C17-C18 175°; hydrogen bond O19-H···O8 1.94 Å | 0.039 |
| 4 | H21-N1-C2-N3 167°; N1-C2-N3-C4 -50°; C5-C6-C7-O8 -173°; C6-C7-C9-C10 -73°; C15-N16-C17-C18 152° | 0.056 |
| 5 | H21-N1-C2-N3 60°; N1-C2-N3-C4 -83°; C5-C6-C7-O8 -180°; C6-C7-C9-C10 -69°; C15-N16-C17-C18 161° | 0.163 |